# Isomers (computed, isolated molecules, 298.15 K)

## C9H15NO3 (±0.6 kcal/mol)

| isomer | relative enthalpy (kcal/mol) |
| --- | --- |
| CO/C(CC1CC1)=N/CCC(=O)O | 0.0 |
| COC(=O)C/C(=N\CC1CC1)OC | 12.8 |
| C=CCC/C(=N\CC(=O)OC)OC | 6.8 |
| C=C(C)C/N=C(\COC(C)=O)OC | 1.9 |
| COC(=O)C/N=C(\CC1CC1)OC | 12.9 |
| CO/C(CC1CC1)=N/COC(C)=O | 6.9 |

## C4H10FNSi (±0.17 kcal/mol)

| isomer | relative enthalpy (kcal/mol) |
| --- | --- |
| C/N=C(\[SiH3])CCF | 0.0 |
| C/N=C(/[SiH3])CCF | 2.3 |